**Calculated conformers (isolated molecules, atoms numbered as in the SMILES, hydrogens last, ±0.4 kJ/mol)**

CC(=O)OC/N=C\CN(C)C:

conformer	shape	ΔE (kJ/mol)
1	C1-C2-O4-C5 176°; C2-O4-C5-N6 -78°; O4-C5-N6-C7 141°; N6-C7-C8-N9 61°; C7-C8-N9-C10 66°	0.00
2	C1-C2-O4-C5 174°; C2-O4-C5-N6 -79°; O4-C5-N6-C7 173°; N6-C7-C8-N9 166°; C7-C8-N9-C10 167°	1.34
3	C1-C2-O4-C5 -174°; C2-O4-C5-N6 82°; O4-C5-N6-C7 163°; N6-C7-C8-N9 49°; C7-C8-N9-C10 -174°	3.62
4	C1-C2-O4-C5 175°; C2-O4-C5-N6 -81°; O4-C5-N6-C7 -165°; N6-C7-C8-N9 -48°; C7-C8-N9-C10 -63°	3.65
5	C1-C2-O4-C5 -180°; C2-O4-C5-N6 -179°; O4-C5-N6-C7 -180°; N6-C7-C8-N9 -164°; C7-C8-N9-C10 70°	3.77

CC/C(=N\O)Oc1cc(Cl)cnc1O[C@@H](Br)[N+](=O)[O-]:

conformer	shape	ΔE (kJ/mol)
1	C1-C2-C3-N4 -88°; C3-N4-O5-H25 -177°; C2-C3-O6-C7 -164°; C3-O6-C7-C8 -113°; N12-C13-O14-C15 3°	0.00
2	C1-C2-C3-N4 90°; C3-N4-O5-H25 179°; C2-C3-O6-C7 -172°; C3-O6-C7-C8 -113°; N12-C13-O14-C15 3°	3.68
3	C1-C2-C3-N4 -104°; C3-N4-O5-H25 -170°; C2-C3-O6-C7 172°; C3-O6-C7-C8 114°; N12-C13-O14-C15 -1°	3.69
4	C1-C2-C3-N4 90°; C3-N4-O5-H25 -166°; C2-C3-O6-C7 175°; C3-O6-C7-C8 118°; N12-C13-O14-C15 -37°	4.45

CN(C)C/N=C/c1ccncc1:

conformer	shape	ΔE (kJ/mol)
1	C1-N2-C4-N5 63°; N2-C4-N5-C6 -124°; N5-C6-C7-C8 180°	0.00
2	C1-N2-C4-N5 63°; N2-C4-N5-C6 180°; N5-C6-C7-C8 180°	4.52
3	C1-N2-C4-N5 64°; N2-C4-N5-C6 127°; N5-C6-C7-C8 0°	5.90

CN(C)C/N=C\c1ccncc1:

conformer	shape	ΔE (kJ/mol)
1	C1-N2-C4-N5 63°; N2-C4-N5-C6 -150°; N5-C6-C7-C8 144°	0.00
2	C1-N2-C4-N5 -176°; N2-C4-N5-C6 96°; N5-C6-C7-C8 139°	1.29
3	C1-N2-C4-N5 61°; N2-C4-N5-C6 137°; N5-C6-C7-C8 114°	6.38
4	C1-N2-C4-N5 -64°; N2-C4-N5-C6 156°; N5-C6-C7-C8 36°	6.81